Geometry and vibrations of O=C[C@H](O)COP(=O)(O)O, C3H7O6P, computed (isolated molecules, Å, at the energy minimum)

17
O=C[C@H](O)COP(=O)(O)O
O -0.9416 2.3904 2.1542
O 1.3602 -2.1048 0.5785
C 0.7495 0.6681 -0.2395
P 0.5264 -1.8968 -0.5977
H -1.1264 1.5352 -0.7938
O -1.0043 -2.2047 -0.4854
H 1.7688 -3.1237 -1.7818
H 0.0725 3.2715 0.6520
O 0.8844 -2.7577 -1.8627
H -1.5595 0.5320 1.6615
H 1.3355 1.4401 -0.7369
O -1.4090 0.2263 0.7549
H 1.2731 0.3260 0.6546
C -0.4804 2.4030 1.0387
C -0.6262 1.2115 0.1246
O 0.6135 -0.4052 -1.1613
H -1.4364 -1.5111 0.0399

Frequencies (harmonic, cm-1): 47, 68, 121, 134, 204, 230, 271, 277, 343, 368, 392, 439, 456, 480, 510, 529, 608, 758, 798, 849, 925, 933, 975, 992, 1067, 1107, 1146, 1166, 1185, 1262, 1298, 1327, 1349, 1404, 1413, 1450, 1504, 1775, 2993, 3035, 3055, 3117, 3657, 3695, 3862
Zero-point energy: 76.6 kcal/mol
Entropy at 298.15 K (vibrations below 60 cm^-1 counted as 60): 426.4 J/(mol K)
Rotational constants (GHz): 2.853, 0.633, 0.607